Conformers (calculated, gas phase, atoms numbered as in the SMILES, hydrogens last, machine-learned potential, ±0.1 kcal/mol):

FCCO[SiH2]C(F)(F)F

conformer: shape | energy above the lowest (kcal/mol)
1: F1-C2-C3-O4 -62°; C2-C3-O4-Si5 73°; C3-O4-Si5-C6 146°; O4-Si5-C6-F7 -180° | 0.00
2: F1-C2-C3-O4 66°; C2-C3-O4-Si5 -76°; C3-O4-Si5-C6 -49°; O4-Si5-C6-F7 63° | 0.42
3: F1-C2-C3-O4 -69°; C2-C3-O4-Si5 67°; C3-O4-Si5-C6 -102°; O4-Si5-C6-F7 -179° | 0.82
4: F1-C2-C3-O4 -70°; C2-C3-O4-Si5 -179°; C3-O4-Si5-C6 -70°; O4-Si5-C6-F7 58° | 1.15
5: F1-C2-C3-O4 -68°; C2-C3-O4-Si5 122°; C3-O4-Si5-C6 -68°; O4-Si5-C6-F7 -176° | 1.16

FCCO[SiH2]C1CC1

1: F1-C2-C3-O4 -69°; C2-C3-O4-Si5 84°; C3-O4-Si5-C6 41°; O4-Si5-C6-C7 -86° | 0.00
2: F1-C2-C3-O4 -67°; C2-C3-O4-Si5 76°; C3-O4-Si5-C6 32°; O4-Si5-C6-C7 142° | 0.37
3: F1-C2-C3-O4 67°; C2-C3-O4-Si5 -80°; C3-O4-Si5-C6 -150°; O4-Si5-C6-C7 39° | 0.61
4: F1-C2-C3-O4 70°; C2-C3-O4-Si5 -93°; C3-O4-Si5-C6 101°; O4-Si5-C6-C7 -91° | 0.69
5: F1-C2-C3-O4 -71°; C2-C3-O4-Si5 162°; C3-O4-Si5-C6 -55°; O4-Si5-C6-C7 155° | 0.75

FCCO[SiH2]C1CCC1

1: F1-C2-C3-O4 -69°; C2-C3-O4-Si5 94°; C3-O4-Si5-C6 -90°; O4-Si5-C6-C7 -162° | 0.00
2: F1-C2-C3-O4 -68°; C2-C3-O4-Si5 82°; C3-O4-Si5-C6 150°; O4-Si5-C6-C7 -53° | 0.08
3: F1-C2-C3-O4 68°; C2-C3-O4-Si5 -113°; C3-O4-Si5-C6 65°; O4-Si5-C6-C7 178° | 0.16
4: F1-C2-C3-O4 67°; C2-C3-O4-Si5 -81°; C3-O4-Si5-C6 -149°; O4-Si5-C6-C7 171° | 0.33
5: F1-C2-C3-O4 67°; C2-C3-O4-Si5 -114°; C3-O4-Si5-C6 141°; O4-Si5-C6-C7 47° | 0.35

FCCO[SiH2]CF

1: F1-C2-C3-O4 66°; C2-C3-O4-Si5 -76°; C3-O4-Si5-C6 -29°; O4-Si5-C6-F7 -53° | 0.00
2: F1-C2-C3-O4 69°; C2-C3-O4-Si5 -85°; C3-O4-Si5-C6 91°; O4-Si5-C6-F7 62° | 0.22
3: F1-C2-C3-O4 65°; C2-C3-O4-Si5 -80°; C3-O4-Si5-C6 -146°; O4-Si5-C6-F7 66° | 0.30
4: F1-C2-C3-O4 -68°; C2-C3-O4-Si5 121°; C3-O4-Si5-C6 78°; O4-Si5-C6-F7 -62° | 0.65
5: F1-C2-C3-O4 -70°; C2-C3-O4-Si5 159°; C3-O4-Si5-C6 74°; O4-Si5-C6-F7 -62° | 0.69

FCCO[SiH3]

1: F1-C2-C3-O4 66°; C2-C3-O4-Si5 -82° | 0.00
2: F1-C2-C3-O4 -71°; C2-C3-O4-Si5 172° | 0.79
3: F1-C2-C3-O4 178°; C2-C3-O4-Si5 103° | 1.47

FCO[SiH2]Oc1ccccc1

1: F1-C2-O3-Si4 -65°; C2-O3-Si4-O5 -44°; O3-Si4-O5-C6 -63°; Si4-O5-C6-C7 9° | 0.00
2: F1-C2-O3-Si4 -65°; C2-O3-Si4-O5 -51°; O3-Si4-O5-C6 98°; Si4-O5-C6-C7 152° | 0.15
3: F1-C2-O3-Si4 84°; C2-O3-Si4-O5 -68°; O3-Si4-O5-C6 -72°; Si4-O5-C6-C7 37° | 0.22
4: F1-C2-O3-Si4 96°; C2-O3-Si4-O5 -108°; O3-Si4-O5-C6 85°; Si4-O5-C6-C7 -57° | 0.72